# Bond lengths and angles (calculated, isolated molecules, atoms numbered as in the SMILES, hydrogens last)

## C=C(C)C[C@@H](OC(C)=O)[C@H]1CO1

bond,length (Å)
C1=C2,1.335
C2-C3,1.501
C2-C4,1.504
C4-C5,1.526
C5-O6,1.441
O6-C7,1.347
C7-C8,1.499
C7=O9,1.205
C5-C10,1.495
C10-C11,1.458
C11-O12,1.430
O12-C10,1.426

angle,value (degrees)
C1-C2-C3,122.1
C1-C2-C4,121.4
C3-C2-C4,116.4
C2-C4-C5,113.0
C4-C5-O6,109.3
C4-C5-C10,112.3
O6-C5-C10,106.0
C5-O6-C7,115.7
O6-C7-C8,110.9
O6-C7-O9,123.6
C8-C7-O9,125.5
C5-C10-C11,120.3
C5-C10-O12,116.2
C11-C10-O12,59.4

## C=C(C)C[C@@H](OC(C)=O)[S@@](C)=O

bond,length (Å)
C1=C2,1.334
C2-C3,1.501
C2-C4,1.505
C4-C5,1.519
C5-O6,1.421
O6-C7,1.355
C7-C8,1.496
C7=O9,1.203
C5-S10,1.827
S10-C11,1.794
S10=O12,1.480

angle,value (degrees)
C1-C2-C3,122.4
C1-C2-C4,120.9
C3-C2-C4,116.7
C2-C4-C5,111.7
C4-C5-O6,108.6
C4-C5-S10,108.7
O6-C5-S10,110.9
C5-O6-C7,117.0
O6-C7-C8,110.2
O6-C7-O9,123.8
C8-C7-O9,126.0
C5-S10-C11,96.2
C5-S10-O12,108.2
C11-S10-O12,107.1

## C=C[C@@H](CC(=O)OC)OC(C)=O

bond,length (Å)
C1=C2,1.330
C2-C3,1.496
C3-C4,1.532
C4-C5,1.505
C5=O6,1.206
C5-O7,1.338
O7-C8,1.433
C3-O9,1.432
O9-C10,1.351
C10-C11,1.496
C10=O12,1.204

angle,value (degrees)
C1-C2-C3,125.3
C2-C3-C4,110.9
C2-C3-O9,109.0
C4-C3-O9,108.8
C3-C4-C5,110.4
C4-C5-O6,124.7
C4-C5-O7,111.2
O6-C5-O7,124.1
C5-O7-C8,114.4
C3-O9-C10,116.6
O9-C10-C11,110.6
O9-C10-O12,123.8
C11-C10-O12,125.6

## C=C[C@@H](CC(F)(F)F)OC(C)=O

bond,length (Å)
C1=C2,1.330
C2-C3,1.496
C3-C4,1.519
C4-C5,1.506
C5-F6,1.340
C5-F7,1.335
C5-F8,1.340
C3-O9,1.442
O9-C10,1.352
C10-C11,1.498
C10=O12,1.202

angle,value (degrees)
C1-C2-C3,122.9
C2-C3-C4,111.3
C2-C3-O9,109.4
C4-C3-O9,106.5
C3-C4-C5,114.1
C4-C5-F6,110.5
C4-C5-F7,113.2
C4-C5-F8,111.4
F6-C5-F7,107.1
F6-C5-F8,107.2
F7-C5-F8,107.1
C3-O9-C10,115.7
O9-C10-C11,110.5
O9-C10-O12,123.7